## Computed proton affinities (gas phase, 298.15 K, from a machine-learned potential, ±0.5 kcal/mol)

### N#CC(N)Cc1ccc(Cl)cc1

{"ion_formed": "N#CC([NH3+])Cc1ccc(Cl)cc1", "atom": "N", "proton_affinity_kcal_per_mol": 205.2}
{"ion_formed": "[NH+]#CC(N)Cc1ccc(Cl)cc1", "atom": "N", "proton_affinity_kcal_per_mol": 190.9}

### CC(C)(C)CN=CCC(=O)O

{"ion_formed": "CC(C)(C)C[NH+]=CCC(=O)O", "atom": "N", "proton_affinity_kcal_per_mol": 228.7}